Isomers of C4H9NO2, calculated (gas phase, 298.15 K, from a machine-learned potential, ±0.7 kJ/mol):

isomer	relative enthalpy (kJ/mol)
OCCC/C=N\O	0
OCCC/C=N/O	4